Reaction thermochemistry, computed (gas phase, 298.15 K, ±3 kJ/mol)

reaction	type	heat of reaction (kJ/mol)
CSC1CC=CC(=O)C1 + water, O → CSC1CC=CC(O)(O)C1	hydration of the carbonyl group	-10
O=Cc1ccc(CO)nn1 + nitric acid, O[N+](=O)[O-] → O=Cc1cc([N+](=O)[O-])c(CO)nn1 + water, O	nitration of the aromatic ring with nitric acid	-93
CS(=O)CC(=O)C(=O)O → CS(=O)CC=O + carbon dioxide, O=C=O	loss of carbon dioxide	-29
COc1cccc(NC(=O)CNC(C)=O)c1 + methane, C → ethane, CC + COc1cccc(NC(=O)CNC=O)c1	exchange of groups with methane	40
CSc1cccc2cc(O)[nH]c12 + chlorine, ClCl → Oc1cc2cccc(SCCl)c2[nH]1 + hydrogen chloride, Cl	chlorination of a saturated carbon	-117
CC(C)c1ncc(Br)cn1 + chlorine, ClCl → CC(C)c1ncc(Br)c(Cl)n1 + hydrogen chloride, Cl	chlorination of the aromatic ring	-123